Conformers (computed, isolated molecules, atoms numbered as in the SMILES, hydrogens last, ±0.4 kJ/mol):

NCCO[C@H](O)[C@@H]1CCc2ncn(/C=N/O)c2O1

| conformer | shape | ΔE (kJ/mol) |
| --- | --- | --- |
| 1 | H19-N1-C2-C3 171°; N1-C2-C3-O4 -73°; C2-C3-O4-C5 85°; C3-O4-C5-O6 -88°; O4-C5-O6-H26 61°; hydrogen bond O6-H···N1 1.87 Å | 0.00 |
| 2 | H19-N1-C2-C3 169°; N1-C2-C3-O4 -76°; C2-C3-O4-C5 86°; C3-O4-C5-O6 -82°; O4-C5-O6-H26 57°; hydrogen bond O6-H···N1 1.83 Å | 15.53 |
| 3 | H19-N1-C2-C3 176°; N1-C2-C3-O4 61°; C2-C3-O4-C5 -168°; C3-O4-C5-O6 -86°; O4-C5-O6-H26 75° | 16.20 |
| 4 | H19-N1-C2-C3 50°; N1-C2-C3-O4 45°; C2-C3-O4-C5 56°; C3-O4-C5-O6 -97°; O4-C5-O6-H26 34°; hydrogen bond O6-H···N1 1.91 Å | 18.31 |

NCCO[C@H](O)[C@@H]1CCc2ncn(/C=N\O)c2O1

| conformer | shape | ΔE (kJ/mol) |
| --- | --- | --- |
| 1 | H19-N1-C2-C3 178°; N1-C2-C3-O4 64°; C2-C3-O4-C5 -173°; C3-O4-C5-O6 -67°; O4-C5-O6-H26 -64° | 0.00 |
| 2 | H19-N1-C2-C3 57°; N1-C2-C3-O4 -66°; C2-C3-O4-C5 -95°; C3-O4-C5-O6 -87°; O4-C5-O6-H26 -43° | 2.41 |
| 3 | H19-N1-C2-C3 80°; N1-C2-C3-O4 84°; C2-C3-O4-C5 -55°; C3-O4-C5-O6 -46°; O4-C5-O6-H26 82°; hydrogen bond O6-H···N1 1.94 Å | 3.61 |
| 4 | H19-N1-C2-C3 73°; N1-C2-C3-O4 -178°; C2-C3-O4-C5 -179°; C3-O4-C5-O6 -73°; O4-C5-O6-H26 -53° | 7.29 |
| 5 | H19-N1-C2-C3 -61°; N1-C2-C3-O4 -61°; C2-C3-O4-C5 -174°; C3-O4-C5-O6 -72°; O4-C5-O6-H26 85° | 7.42 |

C[C@H](O)C(=O)CC(N)=O

| conformer | shape | ΔE (kJ/mol) |
| --- | --- | --- |
| 1 | C1-C2-O3-H14 180°; C1-C2-C4-O5 -61°; C2-C4-C6-C7 78°; C4-C6-C7-N8 118°; C6-C7-N8-H17 -176°; hydrogen bond O3-H···O9 1.87 Å | 0.00 |
| 2 | C1-C2-O3-H14 -60°; C1-C2-C4-O5 -62°; C2-C4-C6-C7 -73°; C4-C6-C7-N8 -115°; C6-C7-N8-H17 3°; hydrogen bond O3-H···O9 1.90 Å | 0.43 |
| 3 | C1-C2-O3-H14 -62°; C1-C2-C4-O5 -59°; C2-C4-C6-C7 -74°; C4-C6-C7-N8 -118°; C6-C7-N8-H17 177°; hydrogen bond O3-H···O9 1.89 Å | 0.50 |
| 4 | C1-C2-O3-H14 -126°; C1-C2-C4-O5 121°; C2-C4-C6-C7 -145°; C4-C6-C7-N8 -37°; C6-C7-N8-H17 176°; hydrogen bond O3-H···O5 2.01 Å; hydrogen bond N8-H···O5 2.01 Å | 1.36 |

ClCCc1ccccc1

| conformer | shape | ΔE (kJ/mol) |
| --- | --- | --- |
| 1 | Cl1-C2-C3-C4 -180°; C2-C3-C4-C5 -89° | 0.00 |
| 2 | Cl1-C2-C3-C4 -67°; C2-C3-C4-C5 -82° | 2.38 |

C#CCC(=C)CO/C=C/C(=O)O

| conformer | shape | ΔE (kJ/mol) |
| --- | --- | --- |
| 1 | C2-C3-C4-C5 -1°; C3-C4-C6-O7 57°; C4-C6-O7-C8 -178°; C6-O7-C8-C9 -1°; C8-C9-C10-O11 0° | 0.00 |
| 2 | C2-C3-C4-C5 -122°; C3-C4-C6-O7 57°; C4-C6-O7-C8 -178°; C6-O7-C8-C9 0°; C8-C9-C10-O11 1° | 0.01 |
| 3 | C2-C3-C4-C5 2°; C3-C4-C6-O7 -45°; C4-C6-O7-C8 -75°; C6-O7-C8-C9 1°; C8-C9-C10-O11 179° | 3.11 |
| 4 | C2-C3-C4-C5 -122°; C3-C4-C6-O7 178°; C4-C6-O7-C8 -180°; C6-O7-C8-C9 1°; C8-C9-C10-O11 -179° | 4.04 |